Proton affinities (calculated, isolated molecules, 298.15 K, ±0.02 eV)

CCc1nc(C#N)co1:

| ion formed | atom | proton affinity (eV) |
| --- | --- | --- |
| CCc1[nH+]c(C#N)co1 | N | 8.840 |
| CCc1nc(C#[NH+])co1 | N | 8.270 |

BrC1NCCO1:

| ion formed | atom | proton affinity (eV) |
| --- | --- | --- |
| BrC1[NH2+]CCO1 | N | 8.952 |
| BrC1NCC[OH+]1 | O | 7.951 |